# Reaction thermochemistry (computed, gas phase, 298.15 K, ±3 kJ/mol)

reaction	type	ΔH (kJ/mol)
COC(=O)CC(=O)C=[N+]=[N-] + CO = COC(=O)CC(O)(C=[N+]=[N-])OC	addition of methanol to the carbonyl group	-16.8
COC(=O)CC(=O)C=[N+]=[N-] + ClCl = [N-]=[N+]=CC(=O)CC(=O)OCCl + Cl	chlorination of a saturated carbon	-101.3
COC(=O)CC(=O)C=[N+]=[N-] + O = COC(=O)CC(=O)CO + N#N	exchange of diazo nitrogen for water	-207.8
COC(=O)CC(=O)C=[N+]=[N-] + ClCl = COC(=O)C(Cl)C(=O)C=[N+]=[N-] + Cl	chlorination of a saturated carbon	-88.0
COCC(=O)C=[N+]=[N-] + ClCl = COC(Cl)C(=O)C=[N+]=[N-] + Cl	chlorination of a saturated carbon	-121.3
COCC(=O)C=[N+]=[N-] + O = COCC(O)(O)C=[N+]=[N-]	hydration of the carbonyl group	3.6
COCC(=O)C=[N+]=[N-] + C = CCOC + [N-]=[N+]=CC=O	exchange of groups with methane	27.2
COCC(=O)C=[N+]=[N-] + [H][H] = COCC(O)C=[N+]=[N-]	hydrogenation of the C=O bond	-39.7
N#CCCC(=O)C=[N+]=[N-] + CN = CN=C(C=[N+]=[N-])CCC#N + O	imine formation with methylamine	1.1
N#CCCC(=O)C=[N+]=[N-] + C = CC#N + CCC(=O)C=[N+]=[N-]	exchange of groups with methane	3.5
N#CCCC(=O)C=[N+]=[N-] + C#N = N#CCCC(O)(C#N)C=[N+]=[N-]	addition of hydrogen cyanide to the carbonyl group	1.7
N#CCCC(=O)C=[N+]=[N-] + O = N#CCCC(=O)CO + N#N	exchange of diazo nitrogen for water	-210.6
[N-]=[N+]=CC(=O)CC(F)(F)F + NO = [N-]=[N+]=CC(CC(F)(F)F)=NO + O	oxime formation	-31.9
[N-]=[N+]=CC(=O)CC(F)(F)F + [H][H] = [N-]=[N+]=CC(O)CC(F)(F)F	hydrogenation of the C=O bond	-30.3
[N-]=[N+]=CC(=O)CC(F)(F)F + O = [N-]=[N+]=CC(O)(O)CC(F)(F)F	hydration of the carbonyl group	16.9
[N-]=[N+]=CC(=O)CC(F)(F)F + C = CC(=O)C=[N+]=[N-] + CC(F)(F)F	exchange of groups with methane	-6.0
[N-]=[N+]=CC(=O)CC1CCC1 + O = [N-]=[N+]=CC(O)(O)CC1CCC1	hydration of the carbonyl group	12.1
[N-]=[N+]=CC(=O)CC1CCC1 + [H][H] = [N-]=[N+]=CC(O)CC1CCC1	hydrogenation of the C=O bond	-29.3
[N-]=[N+]=CC(=O)CC1CCC1 + CN = CN=C(C=[N+]=[N-])CC1CCC1 + O	imine formation with methylamine	0.8
[N-]=[N+]=CC(=O)CC1CCC1 + NO = [N-]=[N+]=CC(CC1CCC1)=NO + O	oxime formation	-40.6
[N-]=[N+]=CC(=O)CC=O + NO = [N-]=[N+]=CC(CC=O)=NO + O	oxime formation	-30.8
[N-]=[N+]=CC(=O)CC=O + O = [N-]=[N+]=CC(O)(O)CC=O	hydration of the carbonyl group	7.2
[N-]=[N+]=CC(=O)CC=O + C = C=[N+]=[N-] + CC(=O)CC=O	exchange of groups with methane	47.1
[N-]=[N+]=CC(=O)CC=O + O = [N-]=[N+]=CC(=O)CC(O)O	hydration of the carbonyl group	-40.3
[N-]=[N+]=CC(=O)CCO + ClCl = [N-]=[N+]=CC(=O)CC(O)Cl + Cl	chlorination of a saturated carbon	-140.8
[N-]=[N+]=CC(=O)CCO + O = O=C(CO)CCO + N#N	exchange of diazo nitrogen for water	-212.1
[N-]=[N+]=CC(=O)CCO = [N-]=[N+]=CC(=O)CC=O + [H][H]	loss of hydrogen from the alcohol	82.9
[N-]=[N+]=CC(=O)CCO + C = CCC(=O)C=[N+]=[N-] + CO	exchange of groups with methane	28.3
[N-]=[N+]=CC(=O)CO = [N-]=[N+]=CC(=O)C=O + [H][H]	loss of hydrogen from the alcohol	94.3
[N-]=[N+]=CC(=O)CO + C = CCO + [N-]=[N+]=CC=O	exchange of groups with methane	41.1
[N-]=[N+]=CC(=O)CO + CN = CN=C(C=[N+]=[N-])CO + O	imine formation with methylamine	-2.2
[N-]=[N+]=CC(=O)CO + NO = [N-]=[N+]=CC(CO)=NO + O	oxime formation	-17.6
[N-]=[N+]=CC(=O)COc1ccccc1 + ClCl = [N-]=[N+]=CC(=O)COc1ccccc1Cl + Cl	chlorination of the aromatic ring	-101.6
[N-]=[N+]=CC(=O)COc1ccccc1 + O = O=C(CO)COc1ccccc1 + N#N	exchange of diazo nitrogen for water	-211.3
[N-]=[N+]=CC(=O)COc1ccccc1 + O = [N-]=[N+]=CC(O)(O)COc1ccccc1	hydration of the carbonyl group	7.2
[N-]=[N+]=CC(=O)COc1ccccc1 + O[N+](=O)[O-] = [N-]=[N+]=CC(=O)COc1cccc([N+](=O)[O-])c1 + O	nitration of the aromatic ring with nitric acid	-117.1
[N-]=[N+]=CC(=O)C[N+](=O)[O-] + O = O=C(CO)C[N+](=O)[O-] + N#N	exchange of diazo nitrogen for water	-202.9
[N-]=[N+]=CC(=O)C[N+](=O)[O-] + C = CC[N+](=O)[O-] + [N-]=[N+]=CC=O	exchange of groups with methane	21.4
[N-]=[N+]=CC(=O)C[N+](=O)[O-] + C#N = N#CC(O)(C=[N+]=[N-])C[N+](=O)[O-]	addition of hydrogen cyanide to the carbonyl group	2.2
[N-]=[N+]=CC(=O)C[N+](=O)[O-] + 3 [H][H] = [N-]=[N+]=CC(=O)CN + 2 O	reduction of the nitro group with hydrogen	-445.6
[N-]=[N+]=CC(=O)C[SiH3] + [H][H] = [N-]=[N+]=CC(O)C[SiH3]	hydrogenation of the C=O bond	-21.0
[N-]=[N+]=CC(=O)C[SiH3] + O = O=C(CO)C[SiH3] + N#N	exchange of diazo nitrogen for water	-216.1
[N-]=[N+]=CC(=O)C[SiH3] + ClCl = [N-]=[N+]=CC(=O)C([SiH3])Cl + Cl	chlorination of a saturated carbon	-110.6
[N-]=[N+]=CC(=O)C[SiH3] + C = CC[SiH3] + [N-]=[N+]=CC=O	exchange of groups with methane	47.4
[N-]=[N+]=CC(=O)Cc1ccc(C(F)(F)F)cc1 + ClCl = [N-]=[N+]=CC(=O)C(Cl)c1ccc(C(F)(F)F)cc1 + Cl	chlorination of a saturated carbon	-100.7
[N-]=[N+]=CC(=O)Cc1ccc(C(F)(F)F)cc1 + C = CC=[N+]=[N-] + O=CCc1ccc(C(F)(F)F)cc1	exchange of groups with methane	78.5
[N-]=[N+]=CC(=O)Cc1ccc(C(F)(F)F)cc1 + CN = CN=C(C=[N+]=[N-])Cc1ccc(C(F)(F)F)cc1 + O	imine formation with methylamine	1.2
[N-]=[N+]=CC(=O)Cc1ccc(C(F)(F)F)cc1 + ClCl = [N-]=[N+]=CC(=O)Cc1ccc(C(F)(F)F)c(Cl)c1 + Cl	chlorination of the aromatic ring	-105.9